## Bonds broken and formed, calculated (isolated molecules, 298.15 K, bond dissociation enthalpies in kcal/mol, ±0.6 kcal/mol)

COC(=O)c1ccnc(C(C)=O)c1 + ClCl (chlorine) -> COC(=O)c1ccnc(C(=O)CCl)c1 + Cl (hydrogen chloride); broken C-H in COC(=O)c1ccnc(C(C)=O)c1 95.6, Cl-Cl in ClCl (chlorine) 57.8; formed C-Cl in COC(=O)c1ccnc(C(=O)CCl)c1 74.6, H-Cl in Cl (hydrogen chloride) 103.0; ΔH 153.4 - 177.6 = -24.2 kcal/mol

COC(=O)c1ccnc(C(N)=O)c1 + O (water) -> NC(=O)O + COC(=O)c1ccncc1; broken C-C in COC(=O)c1ccnc(C(N)=O)c1 100.1, O-H in O (water) 118.6; formed C-O in NC(=O)O 109.2, C-H in COC(=O)c1ccncc1 107.7; ΔH 218.7 - 216.9 = 1.8 kcal/mol